Acidities, calculated (gas phase, 298.15 K, machine-learned potential, ±0.4 kcal/mol):

CC1NCC(N(C)C)N1

| ion formed | atom | deprotonation enthalpy (kcal/mol) |
| --- | --- | --- |
| CC1[N-]C(N(C)C)CN1 | N | 379.8 |
| CC1[N-]CC(N(C)C)N1 | N | 383.9 |

OC1CC1

| ion formed | atom | deprotonation enthalpy (kcal/mol) |
| --- | --- | --- |
| [O-]C1CC1 | O | 373.4 |

CN(C=O)CC(N)=O

| ion formed | atom | deprotonation enthalpy (kcal/mol) |
| --- | --- | --- |
| CN(C=O)CC([NH-])=O | N | 351.8 |
| CN(C=O)[CH-]C(N)=O | C | 362.0 |

C=Cc1ccc(CN)o1

| ion formed | atom | deprotonation enthalpy (kcal/mol) |
| --- | --- | --- |
| C=Cc1ccc(C[NH-])o1 | N | 390.6 |

CNc1ncc(C)[nH]1

| ion formed | atom | deprotonation enthalpy (kcal/mol) |
| --- | --- | --- |
| CNc1ncc(C)[n-]1 | N | 350.3 |
| C[N-]c1ncc(C)[nH]1 | N | 364.0 |

O=C1CCCN1Br

| ion formed | atom | deprotonation enthalpy (kcal/mol) |
| --- | --- | --- |
| O=C1[CH-]CCN1Br | C | 363.3 |

C#Cc1cnns1

| ion formed | atom | deprotonation enthalpy (kcal/mol) |
| --- | --- | --- |
| [C-]#Cc1cnns1 | C | 355.9 |

OCC(O)CS

| ion formed | atom | deprotonation enthalpy (kcal/mol) |
| --- | --- | --- |
| OCC(O)C[S-] | S | 340.3 |